Isomers of C13H19N3OS, calculated (isolated molecules, 298.15 K, from a machine-learned potential, ±3 kJ/mol)

isomer	relative enthalpy (kJ/mol)
C=C[C@H]1CCc2nnc(S)cc2[C@@H](OCC)CN1	166
c1cnc(OC[C@]23CCNC[C@@H]2CCSC3)cn1	0
c1ncc2c(n1)NC[C@H]2SC[C@H]1CCCCOC1	8
CS[C@H]1C[C@@H]2CC[C@@H]2[C@H]1Nc1ccnc(NO)c1	154